Computed bonds broken and formed (isolated molecules, 298.15 K, bond dissociation enthalpies in kcal/mol, ±0.5 kcal/mol)

CSCNC(=O)NCOC(C)=O + Cl (hydrogen chloride) → CSCNC(=O)NCOC(=O)CCl + [H][H] (hydrogen): ΔH 24.1 kcal/mol
  broken: C-H in CSCNC(=O)NCOC(C)=O 98.5, Cl-H in Cl (hydrogen chloride) 103.0
  formed: C-Cl in CSCNC(=O)NCOC(=O)CCl 73.3, H-H in [H][H] (hydrogen) 104.1

COCCC(=O)C=[N+]=[N-] + ClCl (chlorine) → COCCC(=O)Cl + [N-]=[N+]=CCl: ΔH -12.8 kcal/mol
  broken: C-C in COCCC(=O)C=[N+]=[N-] 87.3, Cl-Cl in ClCl (chlorine) 57.8
  formed: C-Cl in COCCC(=O)Cl 84.5, C-Cl in [N-]=[N+]=CCl 73.4